Computed bond lengths and angles of O=CCOC(=O)/C=C/CCO (gas phase, atoms numbered as in the SMILES, hydrogens last)

bond: length (Å)
O1=C2: 1.202
C2-C3: 1.510
C3-O4: 1.412
O4-C5: 1.355
C5=O6: 1.204
C5-C7: 1.475
C7=C8: 1.335
C8-C9: 1.491
C9-C10: 1.528
C10-O11: 1.413

angle: value (degrees)
O1-C2-C3: 123.9
C2-C3-O4: 111.8
C3-O4-C5: 114.2
O4-C5-O6: 123.1
O4-C5-C7: 110.5
O6-C5-C7: 126.4
C5-C7-C8: 120.3
C7-C8-C9: 124.3
C8-C9-C10: 110.7
C9-C10-O11: 112.2